One bond to hydrogen stretched or pressed, calculated positions (Å) and forces (eV/Å, ±0.009). Atoms in the order of the SMILES, hydrogens last

molecule,bond,relaxed length (Å),length (Å),"force on H, away from its neighbour (eV/Å)",energy above the relaxed shape (eV)
C=CC/C=C/Cc1ccc(C(F)(F)F)cc1,C9–H27,1.079,1.188,-2.819,0.168
C#CC/C=C\CS,C4–H11,1.084,1.408,-4.680,1.027
N#C[C@@H]1NC(=O)[C@H]1C1CC1,C7–H13,1.090,1.199,-2.642,0.161
O=C(O)C(=O)C(=O)OC(F)(F)F,O3–H13,0.971,0.855,8.418,0.422
CC(=O)O[C@@H](CCCO)c1ccc(N)cc1,C8–H26,1.094,1.313,-3.682,0.496
NCc1ccno1,C2–H11,1.088,1.197,-2.648,0.160

C=CC/C=C/Cc1ccc(C(F)(F)F)cc1:

C1: at (-1.083, -0.217, -5.065); force (-0.023, 0.014, 0.061)
C2: at (-1.086, 0.232, -3.810); force (-0.019, -0.023, -0.058)
C3: at (-2.241, 0.095, -2.861); force (-0.004, 0.004, 0.006)
C4: at (-1.871, -0.722, -1.658); force (-0.019, 0.000, -0.016)
C5: at (-1.829, -0.248, -0.413); force (0.016, 0.005, 0.027)
C6: at (-1.416, -1.050, 0.786); force (-0.016, -0.009, -0.001)
C7: at (-0.173, -0.489, 1.435); force (0.008, -0.001, -0.006)
C8: at (-0.202, 0.023, 2.728); force (-0.017, 0.046, 0.109)
C9: at (0.944, 0.554, 3.312); force (-0.065, 0.941, 2.395)
C10: at (2.132, 0.573, 2.595); force (-0.020, 0.046, 0.130)
C11: at (3.389, 1.104, 3.213); force (0.017, 0.008, 0.023)
F12: at (4.201, 0.114, 3.617); force (-0.012, 0.001, -0.006)
F13: at (4.094, 1.843, 2.346); force (0.001, 0.004, -0.003)
F14: at (3.146, 1.867, 4.282); force (0.027, 0.003, -0.012)
C15: at (2.178, 0.062, 1.299); force (-0.002, 0.011, 0.011)
C16: at (1.030, -0.459, 0.727); force (0.003, -0.016, -0.053)
H17: at (-0.222, -0.095, -5.704); force (0.027, -0.003, -0.018)
H18: at (-1.950, -0.712, -5.484); force (-0.003, -0.002, 0.000)
H19: at (-0.202, 0.721, -3.416); force (0.020, 0.015, 0.010)
H20: at (-2.567, 1.084, -2.531); force (0.003, -0.014, -0.005)
H21: at (-3.079, -0.370, -3.387); force (0.002, 0.005, -0.001)
H22: at (-1.605, -1.759, -1.841); force (0.009, -0.004, 0.000)
H23: at (-2.081, 0.793, -0.233); force (-0.004, 0.000, 0.003)
H24: at (-2.222, -1.063, 1.522); force (0.005, -0.001, -0.002)
H25: at (-1.238, -2.084, 0.483); force (0.000, 0.017, 0.002)
H26: at (-1.127, 0.009, 3.287); force (-0.011, -0.005, 0.000)
H27: at (0.909, 0.994, 4.415); force (0.082, -1.042, -2.618)
H28: at (3.105, 0.084, 0.743); force (-0.005, -0.001, 0.012)
H29: at (1.060, -0.841, -0.286); force (-0.004, 0.002, 0.012)

C#CC/C=C\CS:

C1: at (-0.880, -0.156, -2.945); force (-0.005, -0.009, 0.034)
C2: at (-0.905, -0.551, -1.806); force (-0.003, 0.034, -0.044)
C3: at (-0.902, -1.012, -0.416); force (0.186, -0.282, -0.193)
C4: at (0.497, -1.064, 0.139); force (2.323, -2.811, -1.574)
C5: at (1.012, -0.250, 1.062); force (0.347, -0.318, -0.132)
C6: at (0.314, 0.890, 1.720); force (-0.091, 0.049, -0.013)
S7: at (0.955, 2.494, 1.138); force (0.011, 0.008, 0.003)
H8: at (-0.865, 0.190, -3.949); force (0.001, -0.009, 0.010)
H9: at (-1.541, -0.359, 0.175); force (0.044, 0.038, 0.058)
H10: at (-1.347, -2.007, -0.377); force (-0.001, 0.015, 0.007)
H11: at (1.328, -2.052, -0.423); force (-2.763, 3.293, 1.851)
H12: at (2.052, -0.382, 1.339); force (-0.049, 0.023, 0.006)
H13: at (0.512, 0.898, 2.791); force (0.003, -0.026, -0.009)
H14: at (-0.763, 0.864, 1.583); force (0.004, 0.002, 0.006)
H15: at (0.725, 2.270, -0.160); force (-0.006, -0.006, -0.010)

N#C[C@@H]1NC(=O)[C@H]1C1CC1:

N1: at (-2.923, -0.589, -2.712); force (0.023, 0.007, 0.042)
C2: at (-2.313, -0.352, -1.758); force (-0.033, -0.009, -0.049)
C3: at (-1.534, -0.058, -0.555); force (-0.019, -0.012, -0.061)
N4: at (-1.495, 1.348, -0.178); force (-0.014, -0.004, 0.010)
C5: at (-0.135, 1.481, -0.285); force (0.056, 0.046, -0.067)
O6: at (0.611, 2.396, -0.070); force (-0.015, -0.023, 0.002)
C7: at (0.016, 0.017, -0.743); force (0.672, -0.171, -2.313)
C8: at (0.839, -0.886, 0.123); force (0.036, 0.016, -0.099)
C9: at (2.133, -0.385, 0.699); force (-0.007, -0.020, -0.012)
C10: at (0.952, -0.617, 1.599); force (-0.003, 0.014, 0.025)
H11: at (-1.835, -0.726, 0.251); force (0.009, -0.001, 0.000)
H12: at (-2.222, 1.990, 0.094); force (0.028, -0.020, -0.004)
H13: at (0.334, -0.053, -1.897); force (-0.707, 0.172, 2.540)
H14: at (0.819, -1.926, -0.173); force (-0.005, -0.012, 0.000)
H15: at (2.397, 0.641, 0.495); force (-0.003, 0.006, -0.004)
H16: at (2.956, -1.082, 0.749); force (-0.010, 0.009, 0.004)
H17: at (0.973, -1.467, 2.264); force (-0.010, 0.005, -0.012)
H18: at (0.458, 0.260, 1.993); force (0.002, -0.004, 0.000)

O=C(O)C(=O)C(=O)OC(F)(F)F:

O1: at (0.295, -2.317, 0.092); force (-0.111, 0.036, -0.022)
C2: at (-0.810, -1.941, -0.172); force (0.338, -0.075, 0.071)
O3: at (-1.898, -2.699, -0.176); force (6.477, -4.597, 2.131)
C4: at (-1.078, -0.483, -0.542); force (-0.080, 0.014, -0.019)
O5: at (-2.181, -0.092, -0.821); force (0.056, -0.010, 0.016)
C6: at (0.149, 0.420, -0.591); force (-0.006, -0.022, -0.019)
O7: at (0.736, 0.683, -1.589); force (-0.001, 0.000, 0.002)
O8: at (0.416, 0.875, 0.665); force (-0.003, 0.005, 0.013)
C9: at (1.500, 1.719, 0.833); force (0.019, 0.020, -0.013)
F10: at (1.554, 2.001, 2.116); force (0.000, -0.003, 0.000)
F11: at (1.344, 2.836, 0.149); force (0.001, -0.013, 0.011)
F12: at (2.623, 1.138, 0.465); force (-0.008, 0.002, 0.008)
H13: at (-2.561, -2.208, -0.399); force (-6.682, 4.640, -2.177)

CC(=O)O[C@@H](CCCO)c1ccc(N)cc1:

C1: at (0.922, -2.116, -3.525); force (-0.021, 0.003, 0.036)
C2: at (1.132, -1.014, -2.531); force (-0.033, -0.031, -0.006)
O3: at (2.021, -0.196, -2.596); force (0.034, 0.039, -0.008)
O4: at (0.202, -1.032, -1.570); force (-0.010, -0.011, -0.014)
C5: at (0.318, 0.026, -0.579); force (0.031, -0.016, 0.000)
C6: at (-0.258, 1.313, -1.156); force (0.039, 0.004, -0.019)
C7: at (0.209, 2.558, -0.407); force (0.129, -0.271, 0.120)
C8: at (1.721, 2.752, -0.460); force (1.519, -2.046, 1.530)
O9: at (2.238, 2.702, -1.776); force (-0.037, -0.066, 0.415)
C10: at (-0.368, -0.437, 0.669); force (-0.036, -0.006, -0.001)
C11: at (0.319, -0.477, 1.877); force (0.025, -0.004, 0.000)
C12: at (-0.309, -0.870, 3.053); force (-0.014, -0.002, 0.007)
C13: at (-1.652, -1.246, 3.040); force (-0.016, -0.010, -0.003)
N14: at (-2.310, -1.587, 4.221); force (0.024, -0.002, 0.024)
C15: at (-2.346, -1.215, 1.826); force (0.017, 0.013, -0.018)
C16: at (-1.712, -0.813, 0.662); force (-0.002, -0.002, 0.028)
H17: at (0.131, -1.818, -4.211); force (-0.002, 0.002, 0.000)
H18: at (0.608, -3.029, -3.025); force (0.007, 0.009, -0.004)
H19: at (1.837, -2.273, -4.084); force (0.014, -0.006, -0.013)
H20: at (1.381, 0.149, -0.376); force (-0.032, 0.004, -0.011)
H21: at (0.051, 1.400, -2.198); force (-0.008, 0.000, 0.018)
H22: at (-1.346, 1.250, -1.143); force (-0.030, 0.009, 0.003)
H23: at (-0.106, 2.515, 0.639); force (0.008, 0.007, -0.005)
H24: at (-0.270, 3.428, -0.856); force (0.035, 0.052, -0.029)
H25: at (1.970, 3.737, -0.070); force (0.119, -0.152, 0.108)
H26: at (2.329, 1.878, 0.308); force (-1.707, 2.499, -2.098)
H27: at (2.260, 1.781, -2.062); force (-0.037, -0.027, -0.026)
H28: at (1.365, -0.199, 1.905); force (0.002, 0.008, 0.001)
H29: at (0.243, -0.887, 3.983); force (-0.002, 0.003, -0.005)
H30: at (-3.114, -2.178, 4.094); force (-0.002, -0.005, -0.004)
H31: at (-1.708, -1.938, 4.948); force (-0.012, 0.011, -0.019)
H32: at (-3.390, -1.503, 1.803); force (0.001, -0.003, -0.002)
H33: at (-2.267, -0.802, -0.267); force (0.000, -0.001, -0.005)

NCc1ccno1:

N1: at (-0.390, -2.246, 0.007); force (-0.036, 0.056, 0.117)
C2: at (0.265, -1.180, 0.758); force (-1.080, 0.150, 2.068)
C3: at (0.234, 0.163, 0.105); force (-0.060, -0.011, 0.133)
C4: at (-0.354, 1.347, 0.410); force (-0.005, 0.021, -0.014)
C5: at (0.007, 2.187, -0.676); force (0.011, -0.018, 0.003)
N6: at (0.744, 1.565, -1.557); force (-0.004, 0.025, -0.009)
O7: at (0.894, 0.271, -1.062); force (0.012, -0.036, -0.006)
H8: at (0.052, -2.349, -0.897); force (0.034, 0.007, -0.012)
H9: at (-1.355, -2.000, -0.169); force (0.000, -0.002, -0.003)
H10: at (1.303, -1.469, 0.924); force (-0.030, -0.003, 0.085)
H11: at (-0.253, -1.086, 1.833); force (1.163, -0.182, -2.372)
H12: at (-0.949, 1.584, 1.271); force (-0.002, -0.009, 0.011)
H13: at (-0.242, 3.220, -0.848); force (-0.004, 0.001, -0.002)